## Isomers, calculated (gas phase, 298.15 K)

### C12H21BClF3N2O3 (±1.3 kJ/mol)

isomer	ΔH relative to the lowest isomer listed (kJ/mol)
C=CC[C@H](N)[C@]1(Cl)C[C@H](B(O)O)C[C@]1(NC(F)(F)F)OCC	0
C=CC[C@H](N)[C@]1(Cl)C[C@@H](B(O)O)C[C@@]1(NC(F)(F)F)OCC	15
C=CC[C@H](N)[C@@]1(Cl)C[C@H](B(O)O)C[C@]1(NC(F)(F)F)OCC	17
C=CC[C@H](N)[C@]1(Cl)C[C@H](B(O)O)C[C@@]1(NC(F)(F)F)OCC	17

### C10H15FN2OSi (±3 kJ/mol)

isomer	ΔH relative to the lowest isomer listed (kJ/mol)
C[Si](C)(C)NC(=O)Nc1ccc(F)cc1	0
Cc1cccc([Si@](C)(CF)CC(N)=O)n1	127

### C8H13O3P (±0.9 kJ/mol)

isomer	ΔH relative to the lowest isomer listed (kJ/mol)
C=C[C@H](O/C=C/C(=O)O)P(C)C	0
C=C[C@H](O/C=C\C(=O)O)P(C)C	15

### C15H23N5O4 (±1.4 kJ/mol)

isomer	ΔH relative to the lowest isomer listed (kJ/mol)
CN(C)c1n[nH]c(OC(=O)N2CO[C@]34CCCC[C@@H]3CCO[C@H]24)n1	0
CN(C)c1n[nH]c(OC(=O)N2CO[C@]34CCCC[C@H]3CCO[C@H]24)n1	4
CN(C)c1n[nH]c(OC(=O)N2CO[C@]34CCCC[C@H]3CCO[C@@H]24)n1	41
CN(C)c1n[nH]c(OC(=O)N2CO[C@]34CCCC[C@@H]3CCO[C@@H]24)n1	128

### C11H11N3O2 (±1.1 kJ/mol)

isomer	ΔH relative to the lowest isomer listed (kJ/mol)
C[C@H](/C=N/O)Oc1cccc2nnccc12	0
C[C@H](/C=N\O)Oc1cccc2nnccc12	0

### C13H17NO3 (±1.1 kJ/mol)

isomer	ΔH relative to the lowest isomer listed (kJ/mol)
COc1ccc(CC(=O)/C=C(\O)N(C)C)cc1	0
COc1ccc(CC(=O)/C=C(/O)N(C)C)cc1	78

### C4H7NO3S (±1.7 kJ/mol)

isomer	ΔH relative to the lowest isomer listed (kJ/mol)
NC(=O)CSC(=O)CO	0
CSN(C(=O)O)[C@H]1CO1	142
CS[C@H](CC(=O)O)N=O	218
CO/C=N/OC(=O)CS	237
O=[N+]([O-])[C@H]1C[C@H](S)CO1	335
CSCC(=O)C[N+](=O)[O-]	336

### C11H13NO3 (±3 kJ/mol)

isomer	ΔH relative to the lowest isomer listed (kJ/mol)
CC(=O)[C@H](N)C(=O)OCc1ccccc1	0
CC(=O)N/C=C(\O)COc1ccccc1	37
C=CO[C@H](/C=C/c1ccco1)NC(C)=O	154
C=C[C@H](NC(C)=O)O/C=C\c1ccco1	156